# Calculated geometry (gas phase, Å, at the energy minimum)

## CC(C)[C@@]1(Cl)C[C@@H](Cc2nnc(Br)c(F)c2F)NCS1, C12H15BrClF2N3S

Rotational constants (GHz): 0.610, 0.084, 0.082

35
C12H15BrClF2N3S
H -0.85 1.83 5.08
C 0.12 -2.14 -3.24
Cl -0.04 2.62 1.07
Br 0.61 -1.00 -7.14
S -2.18 0.60 1.47
H 2.16 -0.89 -0.91
H 1.50 0.26 1.12
N 1.53 -0.27 -4.65
H -3.15 0.16 -0.63
H 0.38 0.81 -0.98
C -0.42 0.97 1.73
N 1.65 -0.33 -3.33
H -0.72 2.98 3.75
C 0.97 -1.23 -2.62
C 0.46 -0.03 0.98
F -0.54 -3.05 -2.54
H 1.67 2.11 3.21
F -0.80 -2.94 -5.24
H -0.45 -0.05 3.56
H 0.95 -2.17 -0.70
C -2.14 0.44 -0.35
H -1.40 -1.44 -0.48
C 0.18 -0.16 -0.51
C 1.14 -1.18 -1.13
C 0.73 -1.12 -5.27
H -2.07 1.85 3.81
H 0.31 -1.01 1.46
C 1.31 1.15 3.59
C -0.16 0.95 3.25
C -0.01 -2.10 -4.60
H -1.91 1.41 -0.77
H 1.43 1.16 4.67
N -1.19 -0.52 -0.85
H 1.95 0.36 3.20
C -1.01 1.96 4.01

## C=C[C@H]1CC[C@@H](S(C)(=O)=O)CC1, C9H16O2S

Rotational constants (GHz): 1.570, 0.505, 0.485

28
C9H16O2S
H -0.43 2.46 -0.88
H -0.28 0.38 1.34
H 0.14 -1.46 -0.44
O 3.04 0.83 1.65
H 2.70 -1.82 2.49
H -3.55 -1.06 1.09
H 1.77 1.09 -0.81
H -1.66 2.17 0.32
C -0.89 1.68 -0.27
O 3.50 -0.92 -0.05
H -0.85 -0.84 -2.63
C -2.42 -0.35 -0.53
H -2.73 -1.18 -1.16
H -2.13 1.18 -1.93
H 1.41 -1.21 -1.64
C -2.88 -0.30 0.72
C 0.18 1.09 0.65
C 0.63 -0.71 -1.06
H 0.09 0.64 -2.65
H 0.65 1.87 1.24
C -1.51 0.65 -1.21
C 1.87 -1.47 1.88
H -2.61 0.50 1.40
H 1.46 -2.28 1.29
H 1.11 -1.01 2.51
S 2.58 -0.24 0.82
C 1.24 0.37 -0.18
C -0.41 -0.08 -1.99

## C=C[C@H]1CC[C@H](S(C)(=O)=O)CC1, C9H16O2S

Rotational constants (GHz): 2.194, 0.398, 0.374

28
C9H16O2S
H -1.79 -0.59 1.21
H 1.38 -3.53 2.30
C 0.38 -3.76 1.97
C -0.76 -0.43 1.53
H 0.69 1.17 1.50
H -0.98 1.73 1.56
H -0.74 -0.52 2.61
H 0.57 0.13 -2.13
C 0.08 2.88 -2.55
S 0.22 2.77 -0.80
O 1.61 2.90 -0.46
C -0.32 0.98 1.12
H -0.86 -1.54 -1.01
H 0.28 3.92 -2.79
C -0.34 -2.87 1.29
O -0.74 3.68 -0.23
H -1.33 1.04 -0.78
H 0.81 2.23 -3.03
H -1.35 -3.14 0.97
C 0.13 -1.51 0.90
C 0.59 0.05 -1.04
H -0.93 2.62 -2.85
C -0.31 1.11 -0.40
H -0.02 -4.74 2.22
C 0.15 -1.35 -0.62
H 1.62 0.23 -0.72
H 1.15 -1.37 1.28
H 0.81 -2.09 -1.06

## C#C[C@@H]1C[C@H]1CC(C)=O, C8H10O

Rotational constants (GHz): 2.648, 1.006, 0.841

19
C8H10O
H 1.29 -0.54 -0.15
H 1.41 1.51 1.28
C -0.43 0.10 -1.34
H -0.50 -1.39 1.43
C -0.65 -1.22 -1.86
C 0.70 0.33 -0.37
C -0.81 -2.35 -2.27
H -1.32 0.69 -1.18
C 0.46 1.28 0.78
H 0.03 2.22 0.44
H -0.96 -3.33 -2.64
H -0.89 -0.95 3.11
H 0.79 -0.88 2.51
H 1.48 0.37 -2.45
C 0.81 0.86 -1.76
H 0.70 1.93 -1.90
C -0.26 -0.72 2.26
C -0.48 0.71 1.83
O -1.38 1.38 2.29